Bonds broken and formed (calculated, isolated molecules, 298.15 K, bond dissociation enthalpies in kJ/mol, from a machine-learned potential, ±2 kJ/mol)

C#CC(N)C(=O)NCC(N)=O + ClCl -> Cl + C#CC(N)C(=O)NC(Cl)C(N)=O: ΔH -114.2 kJ/mol
  broken: H-C in C#CC(N)C(=O)NCC(N)=O 359.9, Cl-Cl in ClCl 242.0
  formed: H-Cl in Cl 431.1, C-Cl in C#CC(N)C(=O)NC(Cl)C(N)=O 285.0

C#CC(N)C(=O)NCCC=C + CCl -> C + C#CC(N)C(=O)NC(Cl)CC=C: ΔH -28.2 kJ/mol
  broken: H-C in C#CC(N)C(=O)NCCC=C 392.7, C-Cl in CCl 349.7
  formed: H-C in C 438.0, C-Cl in C#CC(N)C(=O)NC(Cl)CC=C 332.6